Enthalpies of homolysis (calculated, isolated molecules, 298.15 K, ±0.5 kcal/mol)

CSCC=CO

bond: radicals formed | enthalpy of homolysis (kcal/mol)
- C-O: [CH]=CCSC + hydroxyl radical ([OH]) | 111.1
- C-H: CSC[C]=CO + hydrogen atom ([H]) | 110.4
- C-H: CSCC=[C]O + hydrogen atom ([H]) | 110.2
- C-C: [CH2]SC + [CH]=CO | 96.9
- C-H: [CH2]SCC=CO + hydrogen atom ([H]) | 95.8
- O-H: CSCC=C[O] + hydrogen atom ([H]) | 83.3
- C-H: CS[CH]C=CO + hydrogen atom ([H]) | 81.9
- C-S: methyl radical ([CH3]) + OC=CC[S] | 75.2
- C-S: C[S] + [CH2]C=CO | 59.4

CSCC=CP(C)C

- C-H: CSC[C]=CP(C)C + hydrogen atom ([H]) | 107.2
- C-H: CSCC=[C]P(C)C + hydrogen atom ([H]) | 101.8
- C-H: [CH2]P(C)C=CCSC + hydrogen atom ([H]) | 97.8
- C-H: [CH2]SCC=CP(C)C + hydrogen atom ([H]) | 94.1
- C-C: [CH2]SC + [CH]=CP(C)C | 93.2
- C-P: [CH]=CCSC + C[P]C | 85.2
- C-H: CS[CH]C=CP(C)C + hydrogen atom ([H]) | 81.3
- C-S: methyl radical ([CH3]) + CP(C)C=CC[S] | 75.0
- C-P: C[P]C=CCSC + methyl radical ([CH3]) | 70.0
- C-S: C[S] + [CH2]C=CP(C)C | 59.2

CSCC=C[N+](=O)[O-]

- C-H: CSCC=[C][N+](=O)[O-] + hydrogen atom ([H]) | 117.1
- C-H: CSC[C]=C[N+](=O)[O-] + hydrogen atom ([H]) | 110.0
- C-C: [CH2]SC + [CH]=C[N+](=O)[O-] | 97.1
- C-H: [CH2]SCC=C[N+](=O)[O-] + hydrogen atom ([H]) | 94.7
- C-H: CS[CH]C=C[N+](=O)[O-] + hydrogen atom ([H]) | 79.2
- C-S: methyl radical ([CH3]) + O=[N+]([O-])C=CC[S] | 75.5
- C-N: [CH]=CCSC + O=[N+][O-] | 71.7
- C-S: C[S] + [CH2]C=C[N+](=O)[O-] | 57.6

C[Si](C)(C)C=CCF

- C-H: C[Si](C)(C)C=[C]CF + hydrogen atom ([H]) | 105.2
- C-H: C[Si](C)(C)[C]=CCF + hydrogen atom ([H]) | 101.9
- C-Si: C[Si](C)C + [CH]=CCF | 101.5
- C-H: [CH2][Si](C)(C)C=CCF + hydrogen atom ([H]) | 101.5
- C-C: [CH]=C[Si](C)(C)C + [CH2]F | 97.9
- C-F: [CH2]C=C[Si](C)(C)C + fluorine atom ([F]) | 95.8
- C-Si: methyl radical ([CH3]) + C[Si](C)C=CCF | 92.2
- C-H: C[Si](C)(C)C=C[CH]F + hydrogen atom ([H]) | 82.4